Conformers (computed, gas phase, atoms numbered as in the SMILES, hydrogens last, machine-learned potential, ±0.4 kJ/mol)

**C=C(OC[C@]1(OCC)CCOO[C@H]([Si](C)(C)C)C1)c1nnsn1**

| conformer | shape | ΔE (kJ/mol) |
| --- | --- | --- |
| 1 | C1-C2-O3-C4 0°; C2-O3-C4-C5 179°; O3-C4-C5-O6 -79°; C4-C5-O6-C7 68°; C5-O6-C7-C8 171° | 0.0 |
| 2 | C1-C2-O3-C4 58°; C2-O3-C4-C5 81°; O3-C4-C5-O6 -59°; C4-C5-O6-C7 -75°; C5-O6-C7-C8 175° | 7.8 |
| 3 | C1-C2-O3-C4 -1°; C2-O3-C4-C5 -180°; O3-C4-C5-O6 171°; C4-C5-O6-C7 167°; C5-O6-C7-C8 174° | 9.3 |
| 4 | C1-C2-O3-C4 0°; C2-O3-C4-C5 180°; O3-C4-C5-O6 168°; C4-C5-O6-C7 51°; C5-O6-C7-C8 170° | 12.9 |
| 5 | C1-C2-O3-C4 129°; C2-O3-C4-C5 -154°; O3-C4-C5-O6 79°; C4-C5-O6-C7 -62°; C5-O6-C7-C8 -161° | 18.4 |

**C=C(OC[C@]1(OCC)CCOO[C@@H]([Si](C)(C)C)C1)c1nnsn1**

| conformer | shape | ΔE (kJ/mol) |
| --- | --- | --- |
| 1 | C1-C2-O3-C4 3°; C2-O3-C4-C5 179°; O3-C4-C5-O6 61°; C4-C5-O6-C7 46°; C5-O6-C7-C8 171° | 0.0 |
| 2 | C1-C2-O3-C4 3°; C2-O3-C4-C5 178°; O3-C4-C5-O6 -166°; C4-C5-O6-C7 -53°; C5-O6-C7-C8 -171° | 11.3 |
| 3 | C1-C2-O3-C4 -9°; C2-O3-C4-C5 98°; O3-C4-C5-O6 -78°; C4-C5-O6-C7 177°; C5-O6-C7-C8 -116° | 12.5 |
| 4 | C1-C2-O3-C4 1°; C2-O3-C4-C5 179°; O3-C4-C5-O6 166°; C4-C5-O6-C7 50°; C5-O6-C7-C8 177° | 13.3 |
| 5 | C1-C2-O3-C4 -1°; C2-O3-C4-C5 -178°; O3-C4-C5-O6 81°; C4-C5-O6-C7 -53°; C5-O6-C7-C8 -170° | 14.4 |

**C=C(OC[C@H]1N[C@H]1CCO)c1cccc(Br)c1O**

| conformer | shape | ΔE (kJ/mol) |
| --- | --- | --- |
| 1 | C1-C2-O3-C4 6°; C2-O3-C4-C5 177°; O3-C4-C5-N6 -150°; N6-C7-C8-C9 -53°; C7-C8-C9-O10 71°; hydrogen bond O10-H···N6 2.02 Å | 0.0 |
| 2 | C1-C2-O3-C4 0°; C2-O3-C4-C5 176°; O3-C4-C5-N6 -160°; N6-C7-C8-C9 159°; C7-C8-C9-O10 -77° | 0.6 |
| 3 | C1-C2-O3-C4 -121°; C2-O3-C4-C5 -166°; O3-C4-C5-N6 -144°; N6-C7-C8-C9 173°; C7-C8-C9-O10 -55° | 5.5 |
| 4 | C1-C2-O3-C4 1°; C2-O3-C4-C5 180°; O3-C4-C5-N6 -148°; N6-C7-C8-C9 -68°; C7-C8-C9-O10 -60° | 9.0 |
| 5 | C1-C2-O3-C4 115°; C2-O3-C4-C5 164°; O3-C4-C5-N6 -171°; N6-C7-C8-C9 -76°; C7-C8-C9-O10 62° | 10.3 |

**C=C(OCCC)c1ccccc1**

| conformer | shape | ΔE (kJ/mol) |
| --- | --- | --- |
| 1 | C1-C2-O3-C4 1°; C2-O3-C4-C5 178°; O3-C4-C5-C6 -64°; C1-C2-C7-C8 27° | 0.0 |
| 2 | C1-C2-O3-C4 -2°; C2-O3-C4-C5 -179°; O3-C4-C5-C6 -64°; C1-C2-C7-C8 -27° | 0.0 |
| 3 | C1-C2-O3-C4 -2°; C2-O3-C4-C5 -179°; O3-C4-C5-C6 179°; C1-C2-C7-C8 154° | 0.9 |
| 4 | C1-C2-O3-C4 0°; C2-O3-C4-C5 -81°; O3-C4-C5-C6 -59°; C1-C2-C7-C8 28° | 5.9 |
| 5 | C1-C2-O3-C4 2°; C2-O3-C4-C5 -82°; O3-C4-C5-C6 -178°; C1-C2-C7-C8 28° | 6.6 |

**C=C(OCCCO)c1nn(C(=O)OC)nc1C**

| conformer | shape | ΔE (kJ/mol) |
| --- | --- | --- |
| 1 | C1-C2-O3-C4 12°; C2-O3-C4-C5 170°; O3-C4-C5-C6 -54°; C4-C5-C6-O7 81°; C5-C6-O7-H26 -63° | 0.0 |
| 2 | C1-C2-O3-C4 0°; C2-O3-C4-C5 -180°; O3-C4-C5-C6 -67°; C4-C5-C6-O7 -60°; C5-C6-O7-H26 -70° | 7.2 |
| 3 | C1-C2-O3-C4 -1°; C2-O3-C4-C5 179°; O3-C4-C5-C6 -68°; C4-C5-C6-O7 -61°; C5-C6-O7-H26 -71° | 7.4 |
| 4 | C1-C2-O3-C4 0°; C2-O3-C4-C5 -179°; O3-C4-C5-C6 -177°; C4-C5-C6-O7 -61°; C5-C6-O7-H26 -180° | 7.8 |
| 5 | C1-C2-O3-C4 1°; C2-O3-C4-C5 -84°; O3-C4-C5-C6 -63°; C4-C5-C6-O7 70°; C5-C6-O7-H26 -46° | 10.7 |

**C=C(OCC[N+](=O)[O-])N1CC[C@H]2[C@H](CN)[C@H]21**

| conformer | shape | ΔE (kJ/mol) |
| --- | --- | --- |
| 1 | C1-C2-O3-C4 12°; C2-O3-C4-C5 168°; O3-C4-C5-N6 -62°; C4-C5-N6-O7 -50°; C1-C2-N9-C10 -135° | 0.0 |
| 2 | C1-C2-O3-C4 -27°; C2-O3-C4-C5 -77°; O3-C4-C5-N6 83°; C4-C5-N6-O7 64°; C1-C2-N9-C10 24° | 7.2 |
| 3 | C1-C2-O3-C4 0°; C2-O3-C4-C5 -179°; O3-C4-C5-N6 -179°; C4-C5-N6-O7 -77°; C1-C2-N9-C10 13° | 7.5 |
| 4 | C1-C2-O3-C4 -130°; C2-O3-C4-C5 52°; O3-C4-C5-N6 -96°; C4-C5-N6-O7 -54°; C1-C2-N9-C10 -124° | 9.4 |
| 5 | C1-C2-O3-C4 -113°; C2-O3-C4-C5 -171°; O3-C4-C5-N6 73°; C4-C5-N6-O7 -100°; C1-C2-N9-C10 -7° | 13.4 |